# Calculated geometry (isolated molecules, Å, at the energy minimum)

## O=Cc1cc(Cc2ccccc2)[nH]n1, C11H10N2O

Rotational constants (GHz): 2.184, 0.308, 0.304

24
O=Cc1cc(Cc2ccccc2)[nH]n1
C -0.6845 -0.2432 -1.2762
H -1.7367 -0.0196 -1.4507
H -1.6658 -0.1974 1.2497
H 1.8678 4.8391 0.0386
H 0.8940 -4.3265 0.3501
H 0.6264 -2.6273 -1.4215
H -0.1230 -3.9661 2.5766
C -1.1093 -1.1049 1.0521
H -1.4076 -1.8956 3.0194
C 0.7414 3.0786 -0.5391
H -1.2216 2.7508 -1.5531
C -0.3359 2.3532 -1.0922
N 1.6798 2.2703 -0.0425
C -0.9619 -2.0593 2.0485
C -0.2390 -3.2237 1.8001
H -0.2799 -0.6213 -2.2168
H 1.7212 0.2442 0.0469
O 0.1203 5.3337 -0.8499
C -0.5407 -1.3001 -0.2085
N 1.2106 1.0441 -0.2846
C 0.0024 1.0337 -0.9087
C 0.9271 4.5277 -0.4418
C 0.1823 -2.4654 -0.4476
C 0.3326 -3.4252 0.5512

## OB(O)[C@@H]1CCO[C@@H]1F, C4H8BFO3

Rotational constants (GHz): 2.824, 1.233, 0.984

17
OB(O)[C@@H]1CCO[C@@H]1F
C -0.2668 0.4833 0.0120
H 1.5905 1.6437 0.4156
C 0.8385 -0.4478 -1.8850
O 1.7501 0.3940 -1.1512
H 0.3933 -0.5110 2.3507
F 1.7690 -0.2532 1.0180
C -0.3289 -0.7237 -0.9442
O -2.3740 0.6483 1.3754
O -0.5357 -0.2969 2.4762
H 1.3695 -1.3462 -2.1890
H -0.6684 1.3560 -0.5092
H -0.1667 -1.6512 -0.3964
H -1.2787 -0.7923 -1.4675
C 1.2330 0.6730 0.0851
B -1.0658 0.2705 1.3618
H 0.5274 0.1039 -2.7716
H -2.7865 0.4497 2.2193